Distorted molecules, computed forces (hartree/bohr, ±0.00018) and positions (bohr). Atoms in the order of the SMILES, hydrogens last

**FC(F)(F)c1ccc(C2COOC2)cc1**

Energy above the relaxed shape: 0.0133 hartree

F1: force (0.0151, -0.0114, -0.0215); at (-0.279, -8.256, -1.331)
C2: force (-0.0359, -0.0036, 0.0224); at (-1.791, -7.015, 0.147)
F3: force (0.0142, 0.0057, -0.0016); at (-4.224, -7.638, -0.468)
F4: force (0.0018, 0.0047, 0.0028); at (-1.457, -7.998, 2.474)
C5: force (0.0342, 0.0009, -0.0050); at (-1.383, -4.232, 0.089)
C6: force (-0.0535, 0.0424, 0.0052); at (1.145, -3.382, -0.378)
C7: force (-0.0279, -0.0203, 0.0173); at (1.581, -0.772, -0.469)
C8: force (0.0354, 0.0237, -0.0122); at (-0.425, 0.921, 0.082)
C9: force (-0.0040, -0.0189, -0.0069); at (0.112, 3.789, 0.067)
C10: force (0.0343, -0.0315, -0.0248); at (2.027, 4.617, 2.071)
O11: force (-0.0108, -0.0077, -0.0071); at (3.757, 6.293, 0.823)
O12: force (0.0122, 0.0080, 0.0032); at (3.981, 5.007, -1.629)
C13: force (0.0019, 0.0061, 0.0286); at (1.441, 4.698, -2.374)
C14: force (-0.0198, -0.0174, 0.0081); at (-2.797, 0.043, 0.499)
C15: force (0.0129, 0.0132, -0.0059); at (-3.303, -2.560, 0.553)
H16: force (0.0304, -0.0263, -0.0070); at (2.556, -4.672, -0.724)
H17: force (0.0172, 0.0070, -0.0052); at (3.426, -0.069, -0.751)
H18: force (-0.0052, 0.0039, 0.0012); at (-1.666, 4.761, 0.297)
H19: force (-0.0105, 0.0106, -0.0033); at (3.142, 2.962, 2.760)
H20: force (-0.0162, 0.0210, 0.0302); at (1.259, 5.595, 3.578)
H21: force (-0.0028, 0.0055, -0.0041); at (0.660, 6.466, -3.026)
H22: force (-0.0036, -0.0142, -0.0183); at (1.514, 3.303, -3.797)
H23: force (-0.0023, 0.0048, 0.0007); at (-4.336, 1.320, 0.859)
H24: force (-0.0171, -0.0061, 0.0030); at (-5.153, -3.222, 0.895)

**C#CC(C)=[N+]=[N-]**

Energy above the relaxed shape: 0.0212 hartree

C1: force (-0.0004, -0.0006, -0.0010); at (-1.244, -2.893, -3.349)
C2: force (0.0008, 0.0085, 0.0020); at (-0.562, -1.719, -1.513)
C3: force (0.0067, 0.0170, 0.0183); at (0.211, -0.228, 0.562)
C4: force (-0.0621, -0.0559, -0.1696); at (0.263, 2.694, 0.793)
N5: force (-0.0005, -0.0060, -0.0017); at (1.010, -1.411, 2.579)
N6: force (0.0004, 0.0000, 0.0013); at (1.713, -2.404, 4.352)
H7: force (-0.0001, -0.0004, -0.0001); at (-1.839, -3.943, -4.950)
H8: force (-0.0070, -0.0018, 0.0270); at (1.409, 3.357, -0.898)
H9: force (0.0389, 0.0405, 0.1076); at (0.839, 3.318, 2.390)
H10: force (0.0233, -0.0014, 0.0161); at (-1.722, 3.315, 0.249)